Geometry, calculated (gas phase, Å, at the energy minimum):

**CS[C@@H]1CC[C@@](C#N)([Si](C)(C)CCO[C@H]2CCCS2)S1, C14H25NOS3Si**

45
CS[C@@H]1CC[C@@](C#N)([Si](C)(C)CCO[C@H]2CCCS2)S1 C14H25NOS3Si
C -2.08 1.25 0.80
C 0.44 0.04 -3.06
H 0.00 1.46 5.98
H 2.53 -3.11 -4.80
H 2.23 1.28 0.04
C 0.54 -0.86 -4.28
H -2.18 -0.72 -0.05
C -0.61 2.01 5.26
H -0.56 0.46 -2.97
C -1.87 1.74 3.11
H 0.93 2.18 -0.75
H -1.23 2.71 5.81
C 0.25 2.78 4.27
C 2.15 -1.17 -1.78
H -3.17 1.35 0.86
C 1.16 1.48 0.05
H 1.02 2.16 3.83
H -1.34 -1.94 -4.26
H 2.13 -4.83 -4.75
H -1.93 0.56 -1.21
C 0.66 -1.37 1.14
H 0.90 1.96 1.00
C -1.65 0.22 -0.22
N 3.28 -1.40 -1.72
S -0.93 3.31 3.00
C -0.29 -2.11 -3.99
O -1.58 0.84 2.07
H 1.59 -1.15 -4.42
H 1.72 -1.61 1.10
C 1.85 -3.85 -4.39
H 1.89 -3.83 -3.30
H 0.10 -2.30 0.99
C 0.72 -0.85 -1.84
S -0.24 -2.37 -2.17
H 0.71 3.67 4.70
H 1.16 0.87 -3.10
Si 0.20 -0.11 -0.14
H -0.89 0.18 4.15
H 0.42 -0.99 2.14
S 0.15 -3.58 -4.94
H -2.35 0.73 4.97
H -1.66 2.24 0.56
H -2.93 2.01 3.07
C -1.47 1.07 4.43
H 0.20 -0.38 -5.19

Rotational constants (GHz): 0.675, 0.099, 0.097

**CS[C@@H]1CC[C@@H](C(=O)O)[C@@H]([C@@H](CO)NC(=O)n2cc(C#N)nn2)C1, C14H19N5O4S**

43
CS[C@@H]1CC[C@@H](C(=O)O)[C@@H]([C@@H](CO)NC(=O)n2cc(C#N)nn2)C1 C14H19N5O4S
N 1.42 -0.81 0.50
H 1.90 -2.05 -1.74
H 1.51 1.54 -0.81
H -0.18 2.50 -2.24
C 0.55 1.03 -0.87
C -2.40 1.32 -1.13
O 1.49 1.96 1.73
H -1.72 -0.10 0.37
S -2.19 1.36 -3.91
H 0.22 -3.06 3.68
C -1.75 0.98 0.21
N 2.04 -2.83 7.14
N 2.82 -1.10 4.18
N 2.52 -0.90 2.94
H -1.50 -0.25 -2.31
C -0.34 1.56 0.28
H -0.40 2.64 0.13
N 1.46 -1.68 2.64
C 0.82 -0.48 -0.78
C 0.81 -1.64 1.36
C 0.27 1.39 1.65
H 3.56 -0.63 -2.43
C 1.94 -2.02 4.69
C 1.06 -2.39 3.71
H 2.26 -0.34 0.80
H -0.11 -1.04 -0.83
O -0.25 0.85 2.59
C -1.54 0.85 -2.30
H -4.15 0.57 -4.95
H -2.35 1.39 1.03
H -2.53 2.40 -1.22
O 2.93 -0.24 -1.83
H -3.39 0.87 -1.18
C -3.74 0.44 -3.95
C 2.01 -2.45 6.04
H -3.56 -0.62 -3.77
H 1.82 1.79 2.62
H -4.45 0.83 -3.22
H 1.23 -0.86 -2.86
C 1.72 -0.98 -1.90
H 0.48 1.09 -3.04
O -0.18 -2.31 1.18
C -0.12 1.41 -2.19

Rotational constants (GHz): 0.503, 0.110, 0.106

**CS[C@@H]1CC[C@@H](C(=O)O)[C@H]([C@H](CO)NC(=O)n2cc(C#N)nn2)C1, C14H19N5O4S**

43
CS[C@@H]1CC[C@@H](C(=O)O)[C@H]([C@H](CO)NC(=O)n2cc(C#N)nn2)C1 C14H19N5O4S
H -2.06 -0.80 -0.80
C -3.68 1.38 -4.10
H 1.97 -0.80 4.74
O -1.68 2.33 -0.64
H 0.82 -0.48 2.82
C -3.07 2.04 -3.07
O 0.31 0.31 -2.82
C -1.99 1.22 -0.99
H 3.16 -2.02 4.22
H -1.26 -0.91 2.79
N -3.66 0.03 -3.84
H 1.19 1.05 2.03
H 3.04 0.22 -1.53
H -0.00 -0.21 -3.57
H 0.96 1.16 -0.65
C -0.99 0.01 0.86
H -2.76 -0.38 2.00
H 2.73 -1.32 -0.74
H 4.40 -0.03 0.53
C 2.61 -0.24 -0.64
C 0.46 -0.48 0.69
H 2.84 -1.49 1.77
C -1.79 -0.85 1.83
O -1.92 -2.12 1.24
N -1.73 0.06 -0.39
N -4.71 2.38 -6.25
H 3.59 -0.81 5.44
C 3.02 -0.99 4.53
H -2.54 -2.65 1.75
C 0.51 -0.57 -1.81
H -0.97 1.04 1.24
N -2.72 1.06 -2.23
C -4.25 1.92 -5.29
C 1.26 -0.04 1.93
H -2.86 3.08 -2.87
C 3.35 0.23 0.60
C 2.73 -0.40 1.84
O 0.28 -1.75 -1.93
H 0.46 -1.57 0.62
N -3.08 -0.15 -2.71
S 3.67 0.14 3.29
H 3.28 1.32 0.69
C 1.10 0.07 -0.59

Rotational constants (GHz): 0.527, 0.103, 0.098